Calculated positions (Å) and forces (kcal/mol/Å, ±0.2), distorted molecules. Atoms in the order of the SMILES, hydrogens last

# CN(C)C[C@@H](C=O)Cc1ccccc1

Energy above the relaxed shape: 3.3 kcal/mol

{"atoms": ["C", "N", "C", "C", "C", "C", "O", "C", "C", "C", "C", "C", "C", "C", "H", "H", "H", "H", "H", "H", "H", "H", "H", "H", "H", "H", "H", "H", "H", "H", "H"],
 "positions": [[-1.443, 2.459, 0.428], [-0.186, 1.865, 0.009], [0.748, 2.902, -0.392], [-0.431, 0.905, -1.054], [0.767, 0.01, -1.383], [1.774, 0.695, -2.274], [2.972, 0.602, -2.168], [1.411, -0.635, -0.157], [0.443, -1.523, 0.576], [0.214, -2.827, 0.133], [-0.709, -3.646, 0.773], [-1.42, -3.171, 1.869], [-1.196, -1.875, 2.322], [-0.271, -1.058, 1.68], [-2.064, 1.741, 0.749], [-1.939, 3.01, -0.386], [-1.262, 3.153, 1.248], [1.733, 2.481, -0.583], [0.849, 3.625, 0.414], [0.414, 3.438, -1.296], [-1.248, 0.262, -0.728], [-0.767, 1.411, -1.978], [0.358, -0.783, -2.026], [1.33, 1.292, -3.095], [2.277, -1.209, -0.485], [1.774, 0.15, 0.505], [0.773, -3.206, -0.714], [-0.87, -4.655, 0.418], [-2.137, -3.806, 2.37], [-1.741, -1.501, 3.178], [-0.104, -0.046, 2.021]],
 "forces": [[48.8, 57.8, -24.8], [2.1, 1.4, -0.8], [-0.4, -0.4, -0.5], [-0.8, 0.7, 0.3], [0.4, -0.2, -0.1], [-0.7, 0.4, -0.4], [0.6, -0.2, 0.4], [0.0, -0.7, 0.1], [0.3, -0.6, -0.6], [0.3, 0.6, 0.0], [-0.1, -0.7, -0.4], [-0.4, 0.0, 0.6], [-0.5, -0.6, 0.5], [0.0, 0.4, -0.3], [-52.2, -61.0, 26.9], [0.9, 1.5, -0.6], [0.7, 0.8, -1.0], [0.5, -0.1, -0.1], [0.0, 0.0, 0.1], [0.0, -0.1, 0.3], [0.0, 0.0, 0.0], [0.0, -0.2, 0.1], [0.1, 0.0, 0.1], [0.1, -0.1, 0.0], [-0.2, 0.2, -0.1], [0.1, 0.3, 0.2], [-0.1, 0.1, 0.0], [0.0, 0.2, 0.2], [0.2, 0.2, -0.1], [0.2, 0.0, -0.2], [0.1, 0.3, 0.1]]}

Bond to hydrogen, length, relaxed length, force on H away from its neighbour:
C1–H15 1.002 1.089 84.7
C1–H16 1.101 1.101 0.8
C1–H17 1.089 1.089 -0.1
C3–H18 1.088 1.088 0.5
C3–H19 1.087 1.087 0.1
C3–H20 1.103 1.103 -0.3
C4–H21 1.090 1.090 0.0
C4–H22 1.106 1.106 -0.2
C5–H23 1.100 1.100 -0.1
C6–H24 1.108 1.108 -0.1
C8–H25 1.090 1.090 -0.2
C8–H26 1.089 1.089 0.4
C10–H27 1.083 1.083 -0.1
C11–H28 1.082 1.082 -0.3
C12–H29 1.081 1.081 -0.3
C13–H30 1.081 1.081 -0.3
C14–H31 1.081 1.081 0.3

# CC(=O)OC[C@@H](F)c1ccncc1

Energy above the relaxed shape: 9.8 kcal/mol

{"atoms": ["C", "C", "O", "O", "C", "C", "F", "C", "C", "C", "N", "C", "C", "H", "H", "H", "H", "H", "H", "H", "H", "H", "H"],
 "positions": [[-3.096, -2.648, -1.266], [-1.983, -1.741, -1.161], [-1.675, -0.832, -1.981], [-1.202, -2.025, -0.083], [-0.027, -1.163, 0.042], [-0.392, 0.141, 0.665], [-0.796, -0.056, 1.958], [0.803, 1.087, 0.637], [1.554, 1.337, 1.791], [2.659, 2.154, 1.653], [3.07, 2.761, 0.514], [2.299, 2.471, -0.577], [1.252, 1.625, -0.562], [-3.79, -2.507, -0.41], [-3.688, -2.488, -2.175], [-2.76, -3.682, -1.298], [0.621, -1.761, 0.73], [0.441, -1.063, -0.915], [-1.233, 0.592, 0.112], [1.288, 0.96, 2.75], [3.293, 2.422, 2.509], [2.689, 2.859, -1.498], [0.665, 1.436, -1.488]],
 "forces": [[-54.3, -20.2, -4.8], [66.6, 70.0, -42.0], [-24.1, -56.6, 54.4], [-2.0, 17.3, -15.1], [-5.0, -46.0, 26.5], [4.4, 30.0, -14.5], [-3.0, -4.0, 8.8], [1.3, -16.2, 17.2], [-7.2, 4.4, -24.6], [30.0, 31.5, -1.8], [-30.7, -22.1, -2.2], [58.6, 17.3, 17.6], [-55.7, -19.0, -19.5], [12.8, -5.8, -8.3], [8.8, 5.5, 5.4], [1.9, 0.6, 7.3], [-9.0, 16.6, -12.8], [4.4, 5.7, -11.1], [6.9, -3.8, 5.2], [-5.2, -7.3, 10.0], [-9.8, -8.2, -4.5], [-3.2, 7.9, -7.1], [13.4, 2.4, 15.8]]}

Bond to hydrogen, length, relaxed length, force on H away from its neighbour:
C1–H14 1.111 1.088 -15.1
C1–H15 1.097 1.083 -8.4
C1–H16 1.088 1.088 -0.2
C5–H17 1.118 1.088 -22.0
C5–H18 1.070 1.087 12.4
C6–H19 1.103 1.088 -9.4
C9–H20 1.064 1.080 12.9
C10–H21 1.098 1.082 -11.2
C12–H22 1.073 1.082 7.8
C13–H23 1.113 1.083 -20.6

# Cl[C@@H]1N[C@H]1c1ccncc1

Energy above the relaxed shape: 33.0 kcal/mol

{"atoms": ["Cl", "C", "N", "C", "C", "C", "C", "N", "C", "C", "H", "H", "H", "H", "H", "H", "H"],
 "positions": [[2.861, 2.24, -1.424], [1.748, 1.536, -0.269], [2.214, 0.5, 0.619], [1.29, 0.143, -0.481], [-0.078, -0.279, -0.102], [-0.998, -0.804, -0.846], [-2.222, -1.183, -0.671], [-2.704, -1.016, 0.563], [-1.874, -0.486, 1.465], [-0.566, -0.105, 1.189], [1.09, 2.278, 0.159], [3.161, 0.234, 0.379], [1.717, -0.346, -1.347], [-0.6, -1.002, -2.066], [-2.902, -1.618, -1.391], [-2.275, -0.363, 2.462], [0.069, 0.305, 1.961]],
 "forces": [[-0.3, -0.3, 0.1], [-0.5, -0.7, 0.1], [-3.1, 0.3, -0.6], [-1.8, -2.9, -7.0], [46.8, 43.9, 99.6], [85.8, -41.8, -261.9], [-94.3, -17.3, 57.5], [-22.3, -3.0, 17.5], [-2.8, -0.9, 0.8], [10.4, 9.1, 20.4], [0.1, 0.0, 0.3], [-0.1, -0.6, -0.2], [-0.9, -0.4, -0.6], [-24.2, 12.2, 74.5], [8.2, 2.0, -3.1], [0.3, 0.1, -0.1], [-1.4, 0.3, 2.7]]}

Bond to hydrogen, length, relaxed length, force on H away from its neighbour:
C2–H11 1.080 1.080 0.1
N3–H12 1.013 1.013 0.1
C4–H13 1.082 1.082 0.3
C6–H14 1.298 1.082 -79.3
C7–H15 1.082 1.082 -3.9
C9–H16 1.082 1.082 -0.2
C10–H17 1.080 1.080 1.2

# CC#C/C=C/[C@@H](O)c1ccncc1

Energy above the relaxed shape: 38.7 kcal/mol

{"atoms": ["C", "C", "C", "C", "C", "C", "O", "C", "C", "C", "N", "C", "C", "H", "H", "H", "H", "H", "H", "H", "H", "H", "H", "H"],
 "positions": [[-4.447, -0.022, 2.925], [-3.109, 0.325, 2.382], [-2.048, 0.557, 1.896], [-0.773, 0.875, 1.375], [0.098, 0.034, 0.762], [1.528, 0.386, 0.393], [2.495, -0.197, 1.063], [1.598, -0.04, -1.151], [2.436, -1.028, -1.486], [2.444, -1.398, -2.838], [1.846, -0.777, -3.776], [1.002, 0.172, -3.383], [0.801, 0.59, -2.002], [-4.741, -1.004, 2.635], [-4.434, 0.032, 3.989], [-5.185, 0.691, 2.583], [-0.421, 1.998, 1.331], [-0.126, -1.138, 0.847], [1.582, 1.494, 0.378], [2.358, -0.011, 2.075], [3.155, -1.556, -0.788], [3.172, -2.188, -3.251], [0.424, 0.617, -4.209], [0.182, 1.41, -1.826]],
 "forces": [[22.5, 21.0, -13.7], [-60.4, -17.4, 22.6], [41.8, 10.3, -17.3], [41.4, 49.0, -29.0], [-10.4, -66.3, 52.8], [-83.4, 45.4, -101.1], [43.8, -26.0, 116.9], [17.5, 21.9, 132.3], [50.0, -65.8, -19.3], [92.9, -62.2, 27.0], [-52.0, 31.7, -39.9], [-32.8, 31.9, 18.0], [4.6, -18.0, -129.9], [-3.6, -15.6, -6.4], [1.3, -0.5, 19.4], [-3.1, 1.9, -4.0], [-23.0, -48.0, 9.3], [10.3, 59.9, -12.2], [2.9, -5.6, 4.1], [10.3, -13.9, -68.4], [-29.8, 20.6, -17.0], [-25.3, 22.2, 26.9], [6.8, 1.6, 14.6], [-22.2, 21.8, 14.3]]}

Bond to hydrogen, length, relaxed length, force on H away from its neighbour:
C1–H14 1.065 1.089 17.1
C1–H15 1.065 1.088 19.4
C1–H16 1.082 1.090 4.6
C4–H17 1.178 1.085 -53.0
C5–H18 1.196 1.083 -61.5
C6–H19 1.109 1.096 -5.5
O7–H20 1.038 0.959 -70.5
C9–H21 1.133 1.078 -39.0
C10–H22 1.151 1.083 -40.9
C12–H23 1.102 1.083 -13.9
C13–H24 1.042 1.082 32.7